Computed forces (±0.009 eV/Å), one bond to hydrogen stretched or pressed. Atoms in the order of the SMILES, hydrogens last

molecule	bond	relaxed length (Å)	length (Å)	force on H, away from its neighbour (eV/Å)	energy above the relaxed shape (eV)
CC#CCOC(=O)OCP(C)C	C9–H18	1.088	1.197	-2.645	0.159
C=CCc1cc(C2CCC2)n[nH]1	C2–H15	1.085	1.411	-4.649	1.023